Heats of reaction, calculated (isolated molecules, 298.15 K, ±3 kJ/mol):

reaction: type; heat of reaction (kJ/mol)
CSCCc1cccc(N)c1 + O[N+](=O)[O-] (nitric acid) -> CSCCc1cccc(N)c1[N+](=O)[O-] + O (water): nitration of the aromatic ring with nitric acid; -123.8